# Calculated conformers of C[C@@H](C[SiH3])CC=O (isolated molecules, atoms numbered as in the SMILES, hydrogens last, ±0.004 eV)

| conformer | shape | ΔE (eV) |
| --- | --- | --- |
| 1 | C1-C2-C3-Si4 -66°; C1-C2-C5-C6 167°; C2-C5-C6-O7 -6° | 0.000 |
| 2 | C1-C2-C3-Si4 64°; C1-C2-C5-C6 169°; C2-C5-C6-O7 -5° | 0.025 |
| 3 | C1-C2-C3-Si4 -65°; C1-C2-C5-C6 170°; C2-C5-C6-O7 119° | 0.027 |
| 4 | C1-C2-C3-Si4 63°; C1-C2-C5-C6 72°; C2-C5-C6-O7 6° | 0.033 |
| 5 | C1-C2-C3-Si4 -69°; C1-C2-C5-C6 64°; C2-C5-C6-O7 -125° | 0.035 |